Calculated geometry (gas phase, Å, at the energy minimum)

20
C4H9O6P
O 0.5083 2.6679 2.8551
H -0.6964 0.4921 -3.6675
O -0.7068 0.8155 2.7260
C 0.8592 -2.3933 0.5634
O 0.5028 0.5973 0.0988
H 0.7022 0.6139 -2.5737
H 1.2906 -3.3148 0.1922
H 1.6324 -1.7588 0.9887
C 0.0906 1.8523 0.6689
H 0.8533 2.5767 0.4103
C -0.1600 0.0141 -2.8567
C -0.0088 1.8105 2.1913
H 0.1578 -0.9826 -3.1484
H 0.0945 -2.6072 1.3058
H -0.8694 2.1631 0.2522
O 0.2665 -1.7384 -0.5748
O -1.0860 -0.0762 -1.7612
P -0.5938 -0.4580 -0.3339
H -1.1468 0.2737 2.0335
O -1.6902 -0.5476 0.6302

Structure: COP(=O)(OC)OCC(=O)O

38
C14H19N3OS
H 1.3544 -2.6538 1.1151
O -1.9743 -1.1702 -1.1415
H 2.7172 -0.8459 0.3079
C -3.8953 0.8565 -4.3252
H 2.1129 0.6157 2.9184
H 2.0032 1.4429 -0.0282
C -3.8224 2.1873 -4.7094
N -1.6227 1.0705 -1.4113
C -3.1789 0.4160 -3.2191
C 2.4368 -2.3396 2.9729
H 0.5293 -0.4213 -0.1342
H 0.1916 -0.5751 3.0148
H 4.0838 -2.4392 1.5316
C 2.5606 -0.8619 1.3889
H -3.2115 -0.6079 -2.8881
S -0.1014 1.4711 1.1183
C -1.4426 -0.1272 -0.8035
H 2.4816 -3.4054 3.1854
H -4.3734 2.5480 -5.5673
N -3.0839 3.0928 -4.0591
N -0.8864 -1.0914 1.3224
C -2.3991 2.6722 -3.0028
H 4.3512 -1.1605 2.7300
H -1.8043 3.4176 -2.4844
C -0.4224 -0.1444 0.3444
H -0.3436 -2.2390 2.9411
H 3.5163 0.9522 1.9280
C -2.4063 1.3531 -2.5384
H 2.2538 -1.8024 3.9048
H -1.2352 -1.9060 0.8319
C 1.4623 -1.8724 1.8723
C 3.5930 -1.7095 2.1729
C 0.0880 -1.4325 2.3456
H -4.5086 0.1651 -4.8841
C 1.7054 1.5483 1.0162
H 1.9281 2.5739 1.3123
H -1.1463 1.8462 -0.9720
C 2.4890 0.5763 1.8934

Structure: O=C(Nc1cccnc1)[C@@H]1NC[C@@H]2CC[C@@H]2CCS1

38
C14H19N3OS
C 2.2075 -3.0487 0.4946
H 0.3381 2.9552 -2.1105
H -2.1081 -0.4453 0.8870
H -2.7266 1.4064 -0.8127
H 1.5034 -3.5461 2.4649
O 2.1246 -0.8724 -1.4362
H -2.0439 -0.0287 2.5908
H 3.1123 -2.8653 -1.4465
C -0.1802 2.1922 -1.5264
H -4.2166 3.3885 -0.8002
C -3.2192 3.4777 -0.3746
C -1.8095 0.3343 1.5903
H 0.8794 -1.6868 1.3135
N 0.8469 1.4066 -0.8624
H -1.7667 4.9698 -1.2691
C 3.5763 -5.3856 0.7746
H -2.2555 3.6357 -2.3309
N 2.7941 -4.9944 1.7860
C -2.0701 3.9257 -1.2954
H -0.7646 1.5837 -2.2369
C 0.3809 0.2204 -0.2099
C 1.4249 -0.8951 -0.4384
H -3.2700 4.0938 0.5239
C -2.4372 2.1771 -0.0896
H 4.3620 -5.0168 -1.1842
H -2.1877 2.3982 2.0227
H -3.6028 1.4763 1.5426
N 1.4329 -1.8806 0.4894
H -0.5534 -0.1657 -0.6479
C 3.7156 -4.6565 -0.3973
H 4.1088 -6.3163 0.9155
H -0.6126 3.3490 0.2343
C -2.5423 1.6384 1.3216
C 2.1333 -3.8530 1.6361
H 1.5562 1.1227 -1.5284
C -1.1514 2.8966 -0.6004
S -0.0026 0.4706 1.5647
C 3.0241 -3.4617 -0.5545

Structure: O=C(Nc1cccnc1)[C@@H]1NC[C@H]2CC[C@@H]2CCS1

38
C14H19N3OS
H 4.6923 1.2441 2.1191
H 2.7088 -0.7767 1.3259
H -4.7431 -4.0278 0.2075
C -0.2931 0.7332 -1.0462
S -0.3675 1.8759 0.4160
H 3.5217 -0.4890 -0.9189
H -0.6921 1.3573 -1.8497
C 3.2175 0.4648 -0.4794
N 0.9773 0.1903 -1.3822
H 5.1083 -0.2612 1.2782
H 0.0554 1.1965 2.5969
C 4.4680 0.6188 1.2563
H -6.9043 -2.8278 -0.0231
C 2.0483 1.2123 1.7667
C 2.1340 1.0783 -1.3302
H 5.3513 1.1596 -0.7593
H 1.8412 2.0441 -0.9094
H -2.7608 0.7681 -1.3012
H 0.3467 -0.1367 1.4977
C 0.5441 0.9241 1.6624
H 2.3149 1.1575 2.8260
C -4.7586 -2.9874 -0.0825
H 2.5128 1.2631 -2.3388
C 4.4719 1.2903 -0.1334
N -2.5452 -0.1713 -1.0127
C 2.9775 0.2432 1.0457
H 4.2389 2.3533 -0.0677
H -2.6117 -2.8002 -0.2426
H -5.0046 0.6508 -1.0922
N -6.0547 -1.0356 -0.5697
C -5.9681 -2.3204 -0.2114
C -1.2350 -0.4248 -0.7451
H 1.1155 -0.6543 -0.8411
C -3.6516 -0.9764 -0.7044
C -3.5687 -2.3156 -0.3324
H 2.2467 2.2418 1.4583
C -4.9174 -0.3926 -0.8051
O -0.8166 -1.4695 -0.2782

Structure: O=C(Nc1cccnc1)[C@@H]1NC[C@H]2CC[C@H]2CCS1

23
C5H11NO4S2
S 1.7115 -0.8841 1.4544
N -1.0105 -0.4898 -1.8936
O 2.7357 -1.6240 2.1332
H -2.5153 0.4038 -3.0234
C 1.9734 0.8265 1.7914
H 3.0093 1.0719 1.5739
H -1.6268 1.4644 -1.9154
C -2.5570 0.6159 0.6693
C -2.0704 0.4795 -2.0337
C 2.0533 -1.0962 -0.3188
H -1.2473 -1.4671 -1.9244
H 1.2865 1.4135 1.1914
O 0.5067 0.9354 -0.9428
H -1.7552 -0.0964 0.8492
C 0.1405 -0.1714 -1.2689
O 0.8863 -1.2927 -1.0726
O 0.3249 -1.1834 1.6641
S -3.4280 0.2558 -0.8668
H -3.2900 0.5272 1.4671
H 2.6317 -0.2408 -0.6633
H 2.6269 -2.0157 -0.3782
H -2.1631 1.6297 0.6525
H 1.7770 0.9382 2.8554

Structure: CSCNC(=O)OCS(C)(=O)=O

29
C10H18Si
H -2.5038 1.2919 0.4599
H 0.1566 3.8510 -1.7129
H 1.6809 -2.5468 3.4090
H -2.4022 2.9634 -0.0978
C -1.8142 2.1076 0.2379
Si -0.5708 1.5893 -1.0568
H -1.2258 -2.8018 0.7942
H 2.6229 -4.1006 1.8199
C 0.1140 -1.6792 2.1293
H 1.4103 2.6707 -2.0906
H 1.1888 3.2276 -0.4296
C 1.2627 -2.6096 2.4104
H 0.4789 -0.6502 2.1683
H -0.7688 0.8621 -3.4219
H -0.6100 -1.7818 2.9431
H -2.2000 0.3945 -2.5021
C 0.3097 0.0490 -0.4462
C -1.4656 1.1877 -2.6485
H -1.3159 2.3848 1.1679
C 0.6653 2.9573 -1.3475
H -1.9977 2.0638 -3.0227
H 2.1361 -0.8367 0.1762
C 1.7913 -3.4699 1.5413
H 1.4056 -3.5624 0.5347
H 2.2210 0.9515 -0.2797
C -0.4964 -1.1768 -0.2769
H -1.1134 -1.4634 -1.1234
C 1.6229 0.0562 -0.1642
C -0.5823 -1.9295 0.8287

Structure: C=CC/C=C\C(=C)[Si](C)(C)C